Reaction enthalpies from bond strengths (calculated, isolated molecules, 298.15 K, bond dissociation enthalpies in kcal/mol, ±0.4 kcal/mol)

CSCC(C)O + methane, C -> dimethyl sulfide, CSC + 2-propanol, CC(C)O
Broken: S-C in CSCC(C)O 75.5, C-H in methane, C 104.7
Formed: S-C in dimethyl sulfide, CSC 72.8, C-H in 2-propanol, CC(C)O 102.2
ΔH = 180.2 - 175.0 = 5.2 kcal/mol

CSCC(C)S + hydrogen, [H][H] -> CCCSC + hydrogen sulfide, S
Broken: C-S in CSCC(C)S 73.2, H-H in hydrogen, [H][H] 104.1
Formed: C-H in CCCSC 97.2, S-H in hydrogen sulfide, S 90.9
ΔH = 177.3 - 188.1 = -10.8 kcal/mol